Electron affinities of radicals, computed (gas phase, 298.15 K, ±0.5 kcal/mol):

| radical | anion | electron affinity (kcal/mol) |
| --- | --- | --- |
| N[C](C(=O)O)C(=O)NCF | N[C-](C(=O)O)C(=O)NCF | 51.8 |
| NC(C(=O)O)C(=O)[N]CF | NC(C(=O)O)C(=O)[N-]CF | 92.2 |